## Calculated bond dissociation enthalpies (isolated molecules, 298.15 K, some bonds left out, ±0.6 kcal/mol)

### CCc1ccc2ccc(OC(C)=O)cc2n1

bond: radicals formed | bond dissociation enthalpy (kcal/mol)
C-O: CCc1ccc2ccc([O])cc2n1 + acetyl radical, C[C]=O | 75.4
C-C: methyl radical, [CH3] + [CH2]c1ccc2ccc(OC(C)=O)cc2n1 | 78.6
C-H: C[CH]c1ccc2ccc(OC(C)=O)cc2n1 + hydrogen atom, [H] | 86.9
C-C: CCc1ccc2ccc(O[C]=O)cc2n1 + methyl radical, [CH3] | 93.1
C-C: ethyl radical, [CH2]C + CC(=O)Oc1ccc2cc[c]nc2c1 | 98.2
C-H: [CH2]C(=O)Oc1ccc2ccc(CC)nc2c1 + hydrogen atom, [H] | 98.5
C-O: CCc1ccc2cc[c]cc2n1 + CC([O])=O | 100.1
C-H: [CH2]Cc1ccc2ccc(OC(C)=O)cc2n1 + hydrogen atom, [H] | 101.8
C-H: CCc1c[c]c2ccc(OC(C)=O)cc2n1 + hydrogen atom, [H] | 112.3
C-H: CCc1[c]cc2ccc(OC(C)=O)cc2n1 + hydrogen atom, [H] | 112.9
C-H: CCc1ccc2[c]cc(OC(C)=O)cc2n1 + hydrogen atom, [H] | 113.1
C-H: CCc1ccc2c[c]c(OC(C)=O)cc2n1 + hydrogen atom, [H] | 114.3
C-H: CCc1ccc2ccc(OC(C)=O)[c]c2n1 + hydrogen atom, [H] | 117.0

### c1cc2c(nn1)CC1NCCCC1C2

C-H: [CH]1c2ccnnc2CC2NCCCC12 + hydrogen atom, [H] | 86.4
C-H: [CH]1c2nnccc2CC2CCCNC12 + hydrogen atom, [H] | 89.1
C-H: c1cc2c(nn1)C[C]1NCCCC1C2 + hydrogen atom, [H] | 90.9
C-H: [CH]1CCC2Cc3ccnnc3CC2N1 + hydrogen atom, [H] | 92.2
N-H: c1cc2c(nn1)CC1[N]CCCC1C2 + hydrogen atom, [H] | 96.0
C-H: c1cc2c(nn1)CC1NCCC[C]1C2 + hydrogen atom, [H] | 98.9
C-H: [CH]1CCNC2Cc3nnccc3CC12 + hydrogen atom, [H] | 99.1
C-H: [CH]1CNC2Cc3nnccc3CC2C1 + hydrogen atom, [H] | 100.5
C-H: [c]1cc2c(nn1)CC1NCCCC1C2 + hydrogen atom, [H] | 108.9
C-H: [c]1cnnc2c1CC1CCCNC1C2 + hydrogen atom, [H] | 111.0

### CC(=O)C(=O)Cc1ccco1

C-C: CC(=O)[C]=O + [CH2]c1ccco1 | 67.5
C-C: acetyl radical, C[C]=O + O=[C]Cc1ccco1 | 74.1
C-H: CC(=O)C(=O)[CH]c1ccco1 + hydrogen atom, [H] | 76.4
C-C: methyl radical, [CH3] + O=[C]C(=O)Cc1ccco1 | 84.5
C-H: [CH2]C(=O)C(=O)Cc1ccco1 + hydrogen atom, [H] | 95.2
C-C: [CH2]C(=O)C(C)=O + [c]1ccco1 | 103.6
C-H: CC(=O)C(=O)Cc1c[c]co1 + hydrogen atom, [H] | 120.0
C-H: CC(=O)C(=O)Cc1cc[c]o1 + hydrogen atom, [H] | 120.0
C-H: CC(=O)C(=O)Cc1[c]cco1 + hydrogen atom, [H] | 120.1

### O=C(O)C1C2C(c3ccc([N+](=O)[O-])cc3)C12

C-H: O=C(O)C1C2[C](c3ccc([N+](=O)[O-])cc3)C21 + hydrogen atom, [H] | 92.4
C-C: O=[C]O + O=[N+]([O-])c1ccc(C2C3[CH]C32)cc1 | 94.7
C-H: O=C(O)[C]1C2C1C2c1ccc([N+](=O)[O-])cc1 + hydrogen atom, [H] | 100.2
C-C: O=C(O)C1C2[CH]C21 + O=[N+]([O-])c1cc[c]cc1 | 106.9
O-H: [O]C(=O)C1C2C(c3ccc([N+](=O)[O-])cc3)C12 + hydrogen atom, [H] | 110.5
C-O: O=[C]C1C2C(c3ccc([N+](=O)[O-])cc3)C12 + hydroxyl radical, [OH] | 110.9
C-H: O=C(O)C1C2C(c3[c]cc([N+](=O)[O-])cc3)C12 + hydrogen atom, [H] | 113.5
C-H: O=C(O)C1[C]2C(c3ccc([N+](=O)[O-])cc3)C21 + hydrogen atom, [H] | 114.8
C-H: O=C(O)C1C2C(c3c[c]c([N+](=O)[O-])cc3)C12 + hydrogen atom, [H] | 115.6

### CC(=S)OCN

C-O: CC([O])=S + [CH2]N | 63.8
C-C: methyl radical, [CH3] + NCO[C]=S | 88.8
C-H: [CH2]C(=S)OCN + hydrogen atom, [H] | 91.6
C-N: [CH2]OC(C)=S + amino radical, [NH2] | 92.0
C-O: C[C]=S + NC[O] | 96.1
C-H: CC(=S)O[CH]N + hydrogen atom, [H] | 99.2
N-H: CC(=S)OC[NH] + hydrogen atom, [H] | 104.7

### CC(=O)NC(O)=CC(=O)CS

C-S: [CH2]C(=O)C=C(O)NC(C)=O + sulfanyl radical, [SH] | 67.8
C-C: CC(=O)NC(O)=C[C]=O + [CH2]S | 80.4
C-H: CC(=O)NC(O)=CC(=O)[CH]S + hydrogen atom, [H] | 80.8
C-N: acetyl radical, C[C]=O + [NH]C(O)=CC(=O)CS | 85.1
S-H: CC(=O)NC(O)=CC(=O)C[S] + hydrogen atom, [H] | 87.5
C-C: methyl radical, [CH3] + O=[C]NC(O)=CC(=O)CS | 91.2
O-H: CC(=O)NC([O])=CC(=O)CS + hydrogen atom, [H] | 94.1
C-H: [CH2]C(=O)NC(O)=CC(=O)CS + hydrogen atom, [H] | 98.1
N-H: CC(=O)[N]C(O)=CC(=O)CS + hydrogen atom, [H] | 99.9
C-C: [CH]=C(O)NC(C)=O + O=[C]CS | 114.5
C-H: CC(=O)NC(O)=[C]C(=O)CS + hydrogen atom, [H] | 118.0
C-O: CC(=O)N[C]=CC(=O)CS + hydroxyl radical, [OH] | 122.1